Conformers of CC(C)c1ccc2cccc(S)c2c1, computed (isolated molecules, atoms numbered as in the SMILES, hydrogens last, ±0.004 eV)

conformer  shape                                   ΔE (eV)
1          C1-C2-C4-C5 63°; C10-C11-S12-H27 128°   0.000
2          C1-C2-C4-C5 -71°; C10-C11-S12-H27 130°  0.011
3          C1-C2-C4-C5 117°; C10-C11-S12-H27 128°  0.018
4          C1-C2-C4-C5 -119°; C10-C11-S12-H27 72°  0.056